## Geometry (calculated, gas phase, Å, at the energy minimum)

### CO[C@H]1CO[C@@H]([N+](=O)[O-])C1, C5H9NO4

Rotational constants (GHz): 1.796, 1.337, 1.037

19
CO[C@H]1CO[C@@H]([N+](=O)[O-])C1
C 0.784 -0.147 0.891
C -1.233 -1.290 0.310
C -0.651 2.284 -0.263
O -0.088 -2.127 0.062
O -0.920 0.917 -0.494
H -1.849 -1.245 -0.585
H 1.421 0.700 0.658
H -1.248 2.662 0.573
H 0.406 2.465 -0.056
O 0.538 -1.227 -2.323
H 1.920 -1.929 0.223
H -1.786 -1.737 1.132
H -0.925 2.814 -1.170
N 1.285 -0.856 -1.444
C -0.704 0.106 0.640
C 1.034 -1.345 -0.003
O 2.262 -0.134 -1.581
H -1.203 0.542 1.510
H 0.956 -0.453 1.922

### C[S@](=O)CSC(=O)CC(F)F, C5H8F2O2S2

Rotational constants (GHz): 1.830, 0.384, 0.354

19
C[S@](=O)CSC(=O)CC(F)F
H -1.511 0.330 1.668
C -2.127 0.147 0.787
O -3.063 2.592 0.918
F 3.323 -2.075 -1.388
F 2.084 -0.305 -1.727
S -2.405 1.723 -0.082
C -0.689 2.239 -0.171
H -0.270 2.254 0.832
O 0.661 -0.307 1.277
H 0.774 -2.458 -1.181
S -1.353 -1.093 -0.248
C 2.460 -1.219 -0.792
C 0.299 -1.029 0.382
H 1.554 -2.739 0.389
H -0.132 1.571 -0.826
C 1.242 -1.978 -0.324
H -0.707 3.240 -0.594
H -3.117 -0.200 1.074
H 2.979 -0.693 0.005

### COC(=O)COC(=O)OCc1ccc(N)cc1, C11H13NO5

Rotational constants (GHz): 0.702, 0.358, 0.273

30
COC(=O)COC(=O)OCc1ccc(N)cc1
H -3.184 -1.285 -0.596
C 1.537 1.004 -1.477
H -1.532 -0.951 -1.207
H 0.956 -3.200 -2.756
H 1.942 -0.982 1.222
O -3.346 -0.801 2.010
H 2.537 2.538 0.548
N 1.261 -2.302 -3.091
H -3.323 1.959 2.388
H 2.317 1.315 1.821
C -0.189 1.615 1.888
C 1.914 1.719 0.896
O 0.642 2.359 1.171
H 1.653 -2.721 -0.500
O -1.400 2.187 1.856
C -2.147 -1.102 -0.327
O 0.079 0.599 2.475
H 1.503 2.049 -1.757
C 1.762 0.656 -0.146
C -2.416 1.361 2.402
C -2.654 0.095 1.604
O -2.037 0.112 0.424
C 1.387 -1.322 -2.108
C 1.616 -1.675 -0.777
H -1.774 -1.935 0.263
H 1.185 0.321 -3.479
C 1.349 0.033 -2.448
H 0.755 -2.016 -3.911
C 1.794 -0.695 0.190
H -2.185 1.066 3.422

### O=C(O)NC(=O)NC(F)F, C3H4F2N2O3

Rotational constants (GHz): 2.525, 0.718, 0.620

14
O=C(O)NC(=O)NC(F)F
C -1.513 -0.361 -1.132
H 2.193 0.782 1.608
H 0.321 -1.112 0.278
O -1.186 -1.488 -0.846
F 2.868 -0.961 0.885
F 1.551 -0.839 2.592
N -0.899 0.789 -0.723
O 0.627 2.035 0.376
H -2.951 -0.905 -2.176
C 0.218 0.928 0.113
O -2.559 -0.063 -1.917
C 1.861 -0.233 1.422
N 0.748 -0.239 0.562
H -1.278 1.666 -1.040

### CC(=O)c1ccccc1C=O, C9H8O2

Rotational constants (GHz): 1.391, 1.158, 0.646

19
CC(=O)c1ccccc1C=O
C -1.454 -1.981 0.744
C -1.229 0.396 0.456
O 2.243 -2.453 -1.167
C 0.030 0.226 -0.122
H -2.951 -0.549 1.313
H 2.672 -0.553 -0.675
C 1.935 -1.360 -0.747
C -1.972 -0.698 0.880
C -0.193 -2.161 0.192
C 0.429 2.775 -0.125
O 1.583 1.274 -1.555
H -0.553 3.089 -0.480
C 0.759 1.409 -0.673
H 1.171 3.480 -0.484
H 0.239 -3.147 0.093
H -1.645 1.388 0.555
H -2.026 -2.836 1.075
C 0.557 -1.071 -0.244
H 0.402 2.771 0.963

### O=C(C[N+](=O)[O-])O/N=C/O, C3H4N2O5

Rotational constants (GHz): 1.672, 1.115, 0.757

14
O=C(C[N+](=O)[O-])O/N=C/O
O -2.468 -1.776 0.851
H 1.641 -0.707 -0.651
N 0.335 0.564 -1.664
C 1.168 0.964 0.656
O 0.218 -0.256 -2.556
O 0.114 0.472 1.353
O -0.352 1.558 -1.507
O 1.852 1.806 1.155
H 2.313 0.885 -1.116
H -1.926 -0.377 2.229
N -0.579 -0.548 0.649
C 1.458 0.360 -0.702
C -1.633 -0.842 1.298
H -2.140 -2.102 0.004